Geometry and vibrations (calculated, isolated molecules, Å, at the energy minimum)

**O=C(O)C/C=C\CCCO, C7H12O3**

22
O=C(O)C/C=C\CCCO C7H12O3
O 0.44 1.05 -1.87
C -0.41 -0.51 1.48
O -1.48 -1.11 -1.40
O 1.88 2.71 -1.49
H -2.54 -0.57 1.74
H 1.53 1.42 0.86
H -2.09 0.62 -0.42
C 0.69 -1.18 0.72
H 1.40 3.06 -2.26
H 2.43 -1.22 -0.43
H -0.71 -0.57 -1.59
C 1.72 -0.59 0.09
H 0.64 -2.26 0.67
H -0.34 0.57 1.41
H -1.88 -2.04 1.05
H -0.30 -0.77 2.53
C 1.95 0.89 0.01
C 1.33 1.51 -1.22
C -2.20 -0.47 -0.36
H -3.26 -0.70 -0.53
H 3.02 1.12 0.00
C -1.81 -0.95 1.03

Vibrational wavenumbers, cm⁻¹: 34, 41, 90, 107, 150, 193, 249, 291, 314, 403, 456, 485, 495, 526, 593, 640, 684, 732, 811, 882, 898, 937, 953, 960, 1001, 1043, 1071, 1119, 1128, 1171, 1189, 1236, 1252, 1283, 1302, 1310, 1357, 1391, 1411, 1416, 1441, 1442, 1470, 1480, 1487, 1509, 1716, 1802, 3005, 3020, 3031, 3061, 3070, 3074, 3084, 3111, 3150, 3176, 3766, 3776
Zero-point energy: 117.6 kcal/mol
Entropy at 298.15 K (vibrations below 60 cm^-1 counted as 60): 430.4 J/(mol K)
Rotational constants (GHz): 1.960, 0.856, 0.702

**O=C(O)C/C=C/CCl, C5H7ClO2**

15
O=C(O)C/C=C/CCl C5H7ClO2
C 1.21 0.31 0.26
O 0.30 2.48 0.82
H -0.13 -1.29 -1.49
H 1.85 -0.12 1.03
Cl -2.03 -3.38 -0.47
C 1.23 1.80 0.48
H 1.68 0.09 -0.70
H -2.67 -1.34 -1.39
C -0.70 -1.03 -0.61
C -0.17 -0.25 0.33
C -2.07 -1.59 -0.52
H -0.76 0.00 1.21
H 2.39 3.26 0.42
H -2.58 -1.26 0.38
O 2.46 2.31 0.25

Vibrational wavenumbers, cm⁻¹: 37, 43, 80, 102, 249, 277, 331, 432, 519, 531, 637, 658, 725, 799, 894, 925, 954, 992, 1107, 1113, 1156, 1187, 1236, 1283, 1299, 1333, 1352, 1422, 1458, 1492, 1731, 1821, 3043, 3093, 3107, 3152, 3165, 3172, 3771
Zero-point energy: 72.4 kcal/mol
Entropy at 298.15 K (vibrations below 60 cm^-1 counted as 60): 398.2 J/(mol K)
Rotational constants (GHz): 6.988, 0.506, 0.484

**O=C(O)C/C=C\CCl, C5H7ClO2**

15
O=C(O)C/C=C\CCl C5H7ClO2
H -1.89 -0.77 -0.40
C -2.23 0.26 -0.39
C 0.12 0.94 0.20
H 0.79 -0.54 1.58
C 0.66 -0.42 0.50
H 3.28 -1.99 -0.39
C -1.13 1.23 -0.17
Cl -3.45 0.38 0.92
O 2.71 0.20 -0.62
C 2.02 -0.64 -0.11
H -2.76 0.47 -1.31
O 2.40 -1.93 -0.00
H -1.39 2.27 -0.31
H 0.83 1.75 0.32
H 0.01 -1.23 0.19

Vibrational wavenumbers, cm⁻¹: 21, 28, 45, 140, 246, 287, 428, 459, 516, 547, 634, 661, 699, 793, 894, 921, 970, 990, 1013, 1108, 1160, 1198, 1234, 1283, 1292, 1303, 1400, 1448, 1460, 1502, 1720, 1823, 3039, 3102, 3122, 3163, 3176, 3193, 3769
Zero-point energy: 72.6 kcal/mol
Entropy at 298.15 K (vibrations below 60 cm^-1 counted as 60): 396.3 J/(mol K)
Rotational constants (GHz): 4.737, 0.602, 0.559